Conformers of Nc1ccncc1Cc1ccccc1, computed (gas phase, atoms numbered as in the SMILES, hydrogens last, ±0.1 kcal/mol)

conformer,shape,ΔE (kcal/mol)
1,H15-N1-C2-C3 151°; C6-C7-C8-C9 -116°; C7-C8-C9-C10 -138°,0.00
2,H15-N1-C2-C3 -20°; C6-C7-C8-C9 -116°; C7-C8-C9-C10 40°,1.41
3,H15-N1-C2-C3 155°; C6-C7-C8-C9 4°; C7-C8-C9-C10 -99°,2.37
4,H15-N1-C2-C3 23°; C6-C7-C8-C9 87°; C7-C8-C9-C10 -125°,2.89